**Bonds broken and formed (calculated, isolated molecules, 298.15 K, bond dissociation enthalpies in kJ/mol, machine-learned potential, ±3 kJ/mol)**

CC(=O)Nc1cccc(S(=O)(=O)NCC=O)c1 + hydrogen ([H][H]) → acetamide (CC(N)=O) + O=CCNS(=O)(=O)c1ccccc1
Broken: N-C in CC(=O)Nc1cccc(S(=O)(=O)NCC=O)c1 462.8, H-H in hydrogen ([H][H]) 435.4
Formed: N-H in acetamide (CC(N)=O) 466.9, C-H in O=CCNS(=O)(=O)c1ccccc1 473.3
ΔH = 898.2 - 940.2 = -42.0 kJ/mol

Cc1cccnc1C(C)(C)C + hydrogen ([H][H]) → 2-tert-butylpyridine (CC(C)(C)c1ccccn1) + methane (C)
Broken: C-C in Cc1cccnc1C(C)(C)C 405.2, H-H in hydrogen ([H][H]) 435.4
Formed: C-H in 2-tert-butylpyridine (CC(C)(C)c1ccccn1) 467.2, C-H in methane (C) 438.0
ΔH = 840.6 - 905.2 = -64.6 kJ/mol

BrC1CCC(Cc2ccccc2)C1 + chloromethane (CCl) → methane (C) + ClC1CC(Cc2ccccc2)CC1Br
Broken: H-C in BrC1CCC(Cc2ccccc2)C1 391.3, C-Cl in chloromethane (CCl) 349.7
Formed: H-C in methane (C) 438.0, C-Cl in ClC1CC(Cc2ccccc2)CC1Br 332.2
ΔH = 741.0 - 770.2 = -29.2 kJ/mol